Isomers of C6H9NO, computed (gas phase, 298.15 K, from a machine-learned potential, ±0.8 kJ/mol)

isomer	enthalpy above the lowest of these (kJ/mol)
N#CCC/C=C/CO	4.0
N#CCC/C=C\CO	0.0